Computed positions (Å), relaxed molecules. Atoms in the order of the SMILES, hydrogens last

NC(=O)COC(=O)/C=C/c1ccc(Cl)cc1:

atom x y z
N1 -2.34 1.73 3.44
C2 -3.51 1.23 3.00
O3 -4.59 1.74 3.20
C4 -3.41 -0.08 2.21
O5 -2.57 0.02 1.06
C6 -1.26 -0.22 1.24
O7 -0.76 -0.43 2.33
C8 -0.54 -0.18 -0.04
C9 0.78 -0.44 -0.07
C10 1.63 -0.45 -1.25
C11 1.19 -0.03 -2.51
C12 2.04 -0.06 -3.61
C13 3.35 -0.51 -3.45
Cl14 4.41 -0.55 -4.81
C15 3.81 -0.93 -2.21
C16 2.95 -0.89 -1.12
H17 -1.50 1.17 3.39
H18 -2.37 2.55 4.01
H19 -4.40 -0.30 1.83
H20 -3.06 -0.88 2.86
H21 -1.12 0.04 -0.92
H22 1.25 -0.67 0.88
H23 0.18 0.33 -2.64
H24 1.70 0.26 -4.58
H25 4.83 -1.27 -2.10
H26 3.31 -1.21 -0.15

C8=C9 E: C6 and C10 on opposite sides

COC[C@@H]1C(=O)N[C@@H]1P(C)C:

atom x y z
C1 -2.21 1.05 -2.14
O2 -0.89 0.69 -1.82
C3 -0.78 -0.70 -1.59
C4 0.62 -1.00 -1.13
C5 0.82 -2.43 -0.61
O6 0.72 -3.53 -1.08
N7 1.14 -1.97 0.64
C8 1.04 -0.54 0.30
P9 -0.18 0.40 1.33
C10 0.68 0.19 2.94
C11 0.39 2.10 0.92
H12 -2.22 2.12 -2.31
H13 -2.56 0.54 -3.04
H14 -2.89 0.81 -1.31
H15 -1.00 -1.27 -2.50
H16 -1.50 -1.01 -0.82
H17 1.35 -0.72 -1.90
H18 1.45 -2.45 1.46
H19 2.01 -0.04 0.32
H20 0.55 -0.83 3.30
H21 0.23 0.85 3.67
H22 1.75 0.42 2.87
H23 -0.13 2.81 1.56
H24 0.13 2.31 -0.12
H25 1.46 2.21 1.06

C=CC/C=C/C(=O)OCCC(C)=O:

atom x y z
C1 -3.98 2.00 -3.46
C2 -3.50 1.04 -2.67
C3 -2.42 0.08 -3.08
C4 -1.20 0.24 -2.22
C5 -0.72 -0.71 -1.41
C6 0.48 -0.45 -0.59
O7 1.12 0.57 -0.58
O8 0.79 -1.53 0.15
C9 1.97 -1.40 0.96
C10 1.68 -0.60 2.21
C11 2.87 -0.56 3.14
C12 2.74 0.32 4.36
O13 3.88 -1.20 2.91
H14 -3.61 2.14 -4.46
H15 -4.76 2.67 -3.12
H16 -3.89 0.92 -1.67
H17 -2.15 0.26 -4.12
H18 -2.78 -0.95 -3.00
H19 -0.70 1.20 -2.24
H20 -1.17 -1.69 -1.33
H21 2.25 -2.42 1.21
H22 2.76 -0.94 0.38
H23 1.40 0.42 1.94
H24 0.84 -1.02 2.75
H25 3.63 0.23 4.98
H26 1.86 0.04 4.93
H27 2.61 1.36 4.05

C4=C5 E: C3 and C6 on opposite sides

Cc1ccc(/C=C/C=C\C=C/[N+](=O)[O-])cc1:

atom x y z
C1 -0.10 3.29 -4.50
C2 0.24 2.46 -3.30
C3 1.56 2.26 -2.91
C4 1.88 1.51 -1.79
C5 0.88 0.91 -1.02
C6 1.26 0.11 0.14
C7 0.45 -0.60 0.95
C8 0.96 -1.37 2.06
C9 0.27 -2.13 2.93
C10 -1.17 -2.27 2.89
C11 -1.99 -2.99 3.67
N12 -1.59 -3.83 4.78
O13 -0.41 -3.92 5.08
O14 -2.51 -4.41 5.36
C15 -0.46 1.11 -1.40
C16 -0.76 1.87 -2.52
H17 -1.15 3.22 -4.75
H18 0.48 2.96 -5.37
H19 0.14 4.34 -4.33
H20 2.36 2.71 -3.49
H21 2.91 1.37 -1.51
H22 2.33 0.09 0.36
H23 -0.62 -0.61 0.76
H24 2.04 -1.32 2.19
H25 0.80 -2.65 3.71
H26 -1.69 -1.73 2.12
H27 -3.06 -3.02 3.53
H28 -1.26 0.67 -0.83
H29 -1.80 2.00 -2.80

C6=C7 E: C5 and C8 on opposite sides
C8=C9 Z: C7 and C10 on the same side
C10=C11 Z: C9 and N12 on the same side